**Isomers (calculated, gas phase, 298.15 K)**

C12H11NO (±0.03 eV):

{"isomer": "OCc1ccc(-c2ccccc2)cn1", "relative_enthalpy_ev": 0.000}
{"isomer": "C=C(C#N)/C=C/c1ccc(OC)cc1", "relative_enthalpy_ev": 1.461}

C6H9NO3S (±0.009 eV):

{"isomer": "CC#CN[C@H](C(=O)O)[S@@](C)=O", "relative_enthalpy_ev": 0.000}
{"isomer": "CC#CN[C@H](C(=O)O)[S@](C)=O", "relative_enthalpy_ev": 0.056}

C15H25NO2S (±0.04 eV):

{"isomer": "O=C(O[C@]12CCCC[C@H]1CCC2)[C@H]1C[C@H](S)CCN1", "relative_enthalpy_ev": 0.000}
{"isomer": "C1CC[C@H](NC[C@]23OCC[C@H]2S3)[C@@H]2OCCC[C@H]2C1", "relative_enthalpy_ev": 1.845}

C8H16O3 (±0.02 eV):

{"isomer": "CC(C)(C)COCCC(=O)O", "relative_enthalpy_ev": 0.000}
{"isomer": "OCCCOCOCC1CC1", "relative_enthalpy_ev": 2.234}

C14H19N3O4S2 (±0.04 eV):

{"isomer": "COC(=O)c1cncc2c1C[C@H](S(=O)(=O)[C@H]1CCCN1)NCS2", "relative_enthalpy_ev": 0.000}
{"isomer": "C#C[C@]1(OC)C[C@](S)(C(=O)Oc2nnco2)[C@H](S)C[C@H]1[C@H](C)N", "relative_enthalpy_ev": 2.491}
{"isomer": "CN(N)[C@H]1C[C@@H]2C[C@H]([C@H](C#N)Oc3coc(S(C)(=O)=O)c3)[C@@H]2S1", "relative_enthalpy_ev": 3.259}

C14H24O3 (±0.03 eV):

{"isomer": "CC(=O)O[C@H]1CC[C@H](C(C)(C)C)[C@@H](C(C)=O)C1", "relative_enthalpy_ev": 0.000}
{"isomer": "COC(=O)[C@H]1CCO[C@@H]1CCC1CCCCC1", "relative_enthalpy_ev": 0.606}
{"isomer": "COC(=O)[C@H]1CCC[C@H](CO)[C@H]2CCC[C@@H]2C1", "relative_enthalpy_ev": 0.820}

C7H12O2S (±0.02 eV):

{"isomer": "CCCC(=O)C(=O)CSC", "relative_enthalpy_ev": 0.000}
{"isomer": "CO[C@H]1C[C@H](S)CCC1=O", "relative_enthalpy_ev": 0.109}
{"isomer": "CC(=O)CC(=S)CCCO", "relative_enthalpy_ev": 0.271}
{"isomer": "C=CCC(=O)SCCOC", "relative_enthalpy_ev": 0.783}
{"isomer": "C=C(CO/C=C/OC)SC", "relative_enthalpy_ev": 2.097}

C12H14N2 (±0.03 eV):

{"isomer": "Cc1ccc(CN(C)/C=C/C#N)cc1", "relative_enthalpy_ev": 0.000}
{"isomer": "C=C/C=C/N[C@H](C=C)c1ccncc1", "relative_enthalpy_ev": 1.119}
{"isomer": "C=CC(C=C)N/C=C/c1ccncc1", "relative_enthalpy_ev": 1.190}
{"isomer": "[N-]=[N+]=CC/C=C/CCc1ccccc1", "relative_enthalpy_ev": 1.444}
{"isomer": "C#CCN(C)/C=C/c1ccc(N)cc1", "relative_enthalpy_ev": 1.703}